Calculated tautomeric equilibria (gas phase, 298.15 K, ±0.7 kcal/mol):

tautomer A,tautomer B,ΔH (A to B) (kcal/mol),ΔG (A to B) (kcal/mol),B at equilibrium (%)
CC(C)(C)c1cc2cccc(C(=O)O)c2[nH]1,CC(C)(C)C1=CC2=CC=CC(C(=O)O)C2=N1,38.4,38.1,<1
CC(C)(C)c1cc2cccc(C=O)c2[nH]1,CC(C)(C)C1=CC2=CC=CC(C=O)C2=N1,42.2,41.1,<1
CC(C)(C)c1cc2cccc(C=O)c2[nH]1,CC(C)(C)C1=Cc2cccc(=CO)c2=N1,21.9,22.2,<1
CC(C)(C)c1cccc2cc(N)[nH]c12,CC(C)(C)c1cccc2c1NC(=N)C2,1.4,1.3,10
CC(C)(C)c1cccc2cc(N)[nH]c12,CC(C)(C)c1cccc2c1N=C(N)C2,-2.3,-1.9,96
CC(C)(C)c1cccc2cc(O)[nH]c12,CC(C)(C)c1cccc2c1NC(=O)C2,-13.0,-12.8,>99
CC(C)(C)c1cccc2cc(O)[nH]c12,CC(C)(C)c1cccc2c1N=C(O)C2,-3.1,-2.5,99
CC(C)(C)c1cccc2cc(S)[nH]c12,CC(C)(C)c1cccc2c1N=C(S)C2,3.8,4.2,<1
CC(C)(C)c1cccc2cc(S)[nH]c12,CC(C)(C)c1cccc2c1NC(=S)C2,-2.4,-1.9,96
CC(C)c1cc2cccc(C(=O)O)c2[nH]1,CC(C)C1=CC2=CC=CC(C(=O)O)C2=N1,38.4,38.3,<1
CC(C)c1cc2cccc(C(N)=O)c2[nH]1,CC(C)C1=CC2=CC=CC(C(N)=O)C2=N1,36.1,36.0,<1
CC(C)c1cc2cccc(C(N)=O)c2[nH]1,CC(C)c1cc2cccc(C(=N)O)c2[nH]1,13.4,13.8,<1
CC(C)c1cc2cccc(C(N)=O)c2[nH]1,CC(C)C1=CC2=CC=CC(C(=N)O)C2=N1,48.4,48.6,<1